Bond strengths (computed, isolated molecules, 298.15 K, machine-learned potential, ±1.8 kJ/mol)

OCC(O)CC1CO1

bond,radicals formed,bond dissociation enthalpy (kJ/mol)
C-C,[CH2]O + O[CH]CC1CO1,350.7
C-C,O[CH]CO + [CH2]C1CO1,359.1
C-H,OC[C](O)CC1CO1 + hydrogen atom ([H]),394.1
C-H,O[CH]C(O)CC1CO1 + hydrogen atom ([H]),399.7
C-O,hydroxyl radical ([OH]) + [CH2]C(O)CC1CO1,406.1
C-O,OC[CH]CC1CO1 + hydroxyl radical ([OH]),406.7
C-C,[CH2]C(O)CO + [CH]1CO1,411.0
C-H,OCC(O)[CH]C1CO1 + hydrogen atom ([H]),414.7
C-H,OCC(O)C[C]1CO1 + hydrogen atom ([H]),430.5
C-H,OCC(O)CC1[CH]O1 + hydrogen atom ([H]),436.6
O-H,[O]CC(O)CC1CO1 + hydrogen atom ([H]),445.0
O-H,[O]C(CO)CC1CO1 + hydrogen atom ([H]),452.3

OCC(O)CCl

bond,radicals formed,bond dissociation enthalpy (kJ/mol)
C-C,[CH2]O + O[CH]CCl,352.8
C-Cl,[CH2]C(O)CO + chlorine atom ([Cl]),359.2
C-C,O[CH]CO + [CH2]Cl,360.0
C-H,OC[C](O)CCl + hydrogen atom ([H]),389.3
C-H,O[CH]C(O)CCl + hydrogen atom ([H]),398.0
C-O,hydroxyl radical ([OH]) + [CH2]C(O)CCl,402.5
C-O,OC[CH]CCl + hydroxyl radical ([OH]),407.7
C-H,OCC(O)[CH]Cl + hydrogen atom ([H]),416.8
O-H,[O]CC(O)CCl + hydrogen atom ([H]),447.5
O-H,[O]C(CO)CCl + hydrogen atom ([H]),453.4

OCC(O)CF

bond,radicals formed,bond dissociation enthalpy (kJ/mol)
C-C,[CH2]O + O[CH]CF,356.1
C-C,O[CH]CO + [CH2]F,370.9
C-H,O[CH]C(O)CF + hydrogen atom ([H]),398.3
C-H,OC[C](O)CF + hydrogen atom ([H]),399.6
C-O,hydroxyl radical ([OH]) + [CH2]C(O)CF,401.9
C-O,OC[CH]CF + hydroxyl radical ([OH]),411.1
C-H,OCC(O)[CH]F + hydrogen atom ([H]),422.7
O-H,[O]CC(O)CF + hydrogen atom ([H]),447.4
O-H,[O]C(CO)CF + hydrogen atom ([H]),453.6
C-F,[CH2]C(O)CO + fluorine atom ([F]),474.1